Calculated conformers (isolated molecules, atoms numbered as in the SMILES, hydrogens last, ±0.4 kJ/mol):

**O=C(Nc1ccc(CCO)cc1)c1n[nH]nc1/C=N/O**

{"conformer": "1", "shape": "O1-C2-N3-C4 0°; C2-N3-C4-C5 4°; C6-C7-C8-C9 -84°; C7-C8-C9-O10 -62°; C8-C9-O10-H28 61°", "relative_energy_kj_per_mol": 0.0}
{"conformer": "2", "shape": "O1-C2-N3-C4 0°; C2-N3-C4-C5 176°; C6-C7-C8-C9 -97°; C7-C8-C9-O10 -180°; C8-C9-O10-H28 178°", "relative_energy_kj_per_mol": 5.0}
{"conformer": "3", "shape": "O1-C2-N3-C4 0°; C2-N3-C4-C5 10°; C6-C7-C8-C9 96°; C7-C8-C9-O10 -62°; C8-C9-O10-H28 57°; hydrogen bond N3-H···N19 1.89 Å", "relative_energy_kj_per_mol": 5.4}
{"conformer": "4", "shape": "O1-C2-N3-C4 0°; C2-N3-C4-C5 -175°; C6-C7-C8-C9 82°; C7-C8-C9-O10 -67°; C8-C9-O10-H28 173°", "relative_energy_kj_per_mol": 5.5}
{"conformer": "5", "shape": "O1-C2-N3-C4 0°; C2-N3-C4-C5 -1°; C6-C7-C8-C9 -166°; C7-C8-C9-O10 -69°; C8-C9-O10-H28 -58°", "relative_energy_kj_per_mol": 10.3}

**O=C(Nc1ccc(CCO)cc1)c1n[nH]nc1/C=N\O**

{"conformer": "1", "shape": "O1-C2-N3-C4 -1°; C2-N3-C4-C5 5°; C6-C7-C8-C9 -83°; C7-C8-C9-O10 -62°; C8-C9-O10-H28 60°", "relative_energy_kj_per_mol": 0.0}
{"conformer": "2", "shape": "O1-C2-N3-C4 0°; C2-N3-C4-C5 -177°; C6-C7-C8-C9 97°; C7-C8-C9-O10 -179°; C8-C9-O10-H28 -179°; hydrogen bond O20-H···N16 1.84 Å", "relative_energy_kj_per_mol": 4.6}
{"conformer": "3", "shape": "O1-C2-N3-C4 0°; C2-N3-C4-C5 177°; C6-C7-C8-C9 80°; C7-C8-C9-O10 -67°; C8-C9-O10-H28 173°; hydrogen bond O20-H···N16 1.84 Å", "relative_energy_kj_per_mol": 4.7}
{"conformer": "4", "shape": "O1-C2-N3-C4 0°; C2-N3-C4-C5 -175°; C6-C7-C8-C9 87°; C7-C8-C9-O10 -65°; C8-C9-O10-H28 -71°; hydrogen bond O20-H···N16 1.84 Å", "relative_energy_kj_per_mol": 8.0}

**O=C(Nc1ccc(/N=C/c2c[nH]cn2)o1)NC1C[C@H]2CCC[C@@H]2C1**

{"conformer": "1", "shape": "O1-C2-N3-C4 156°; C2-N3-C4-C5 -138°; C6-C7-N8-C9 174°; N8-C9-C10-C11 -1°; O1-C2-N16-C17 -4°", "relative_energy_kj_per_mol": 0.0}
{"conformer": "2", "shape": "O1-C2-N3-C4 -176°; C2-N3-C4-C5 -47°; C6-C7-N8-C9 -179°; N8-C9-C10-C11 -1°; O1-C2-N16-C17 10°", "relative_energy_kj_per_mol": 3.8}
{"conformer": "3", "shape": "O1-C2-N3-C4 -2°; C2-N3-C4-C5 5°; C6-C7-N8-C9 -180°; N8-C9-C10-C11 0°; O1-C2-N16-C17 -10°", "relative_energy_kj_per_mol": 5.0}
{"conformer": "4", "shape": "O1-C2-N3-C4 2°; C2-N3-C4-C5 -4°; C6-C7-N8-C9 179°; N8-C9-C10-C11 0°; O1-C2-N16-C17 11°", "relative_energy_kj_per_mol": 7.2}
{"conformer": "5", "shape": "O1-C2-N3-C4 1°; C2-N3-C4-C5 -1°; C6-C7-N8-C9 180°; N8-C9-C10-C11 0°; O1-C2-N16-C17 178°", "relative_energy_kj_per_mol": 7.5}

**O=C(Nc1ccc(/N=C/c2c[nH]cn2)o1)N[C@H]1C[C@@H]2CCC[C@@H]2C1**

{"conformer": "1", "shape": "O1-C2-N3-C4 169°; C2-N3-C4-C5 60°; C6-C7-N8-C9 176°; N8-C9-C10-C11 -1°; O1-C2-N16-C17 -10°", "relative_energy_kj_per_mol": 0.0}
{"conformer": "2", "shape": "O1-C2-N3-C4 173°; C2-N3-C4-C5 -30°; C6-C7-N8-C9 -178°; N8-C9-C10-C11 0°; O1-C2-N16-C17 7°", "relative_energy_kj_per_mol": 0.3}
{"conformer": "3", "shape": "O1-C2-N3-C4 -1°; C2-N3-C4-C5 1°; C6-C7-N8-C9 179°; N8-C9-C10-C11 0°; O1-C2-N16-C17 -9°", "relative_energy_kj_per_mol": 4.5}
{"conformer": "4", "shape": "O1-C2-N3-C4 2°; C2-N3-C4-C5 -6°; C6-C7-N8-C9 179°; N8-C9-C10-C11 -1°; O1-C2-N16-C17 6°", "relative_energy_kj_per_mol": 20.6}
{"conformer": "5", "shape": "O1-C2-N3-C4 -2°; C2-N3-C4-C5 8°; C6-C7-N8-C9 -179°; N8-C9-C10-C11 -179°; O1-C2-N16-C17 -9°", "relative_energy_kj_per_mol": 25.0}

**O=C(Nc1ccc(NC(=O)c2nn[nH]n2)nc1)c1ccccc1**

{"conformer": "1", "shape": "O1-C2-N3-C4 0°; C2-N3-C4-C5 14°; C6-C7-N8-C9 0°; C7-N8-C9-O10 0°; N8-C9-C11-N12 0°", "relative_energy_kj_per_mol": 0.0}
{"conformer": "2", "shape": "O1-C2-N3-C4 -2°; C2-N3-C4-C5 -7°; C6-C7-N8-C9 0°; C7-N8-C9-O10 1°; N8-C9-C11-N12 -179°", "relative_energy_kj_per_mol": 6.4}
{"conformer": "3", "shape": "O1-C2-N3-C4 0°; C2-N3-C4-C5 166°; C6-C7-N8-C9 -1°; C7-N8-C9-O10 0°; N8-C9-C11-N12 180°", "relative_energy_kj_per_mol": 7.9}
{"conformer": "4", "shape": "O1-C2-N3-C4 -158°; C2-N3-C4-C5 34°; C6-C7-N8-C9 -2°; C7-N8-C9-O10 0°; N8-C9-C11-N12 179°", "relative_energy_kj_per_mol": 20.1}
{"conformer": "5", "shape": "O1-C2-N3-C4 -157°; C2-N3-C4-C5 -143°; C6-C7-N8-C9 2°; C7-N8-C9-O10 0°; N8-C9-C11-N12 179°", "relative_energy_kj_per_mol": 20.4}

**O=C(Nc1ccc(O)nn1)C(=O)Oc1cc(CCO)sn1**

{"conformer": "1", "shape": "O1-C2-N3-C4 0°; C2-N3-C4-C5 1°; C6-C7-O8-H25 180°; O1-C2-C11-O12 176°; C2-C11-O13-C14 -179°", "relative_energy_kj_per_mol": 0.0}
{"conformer": "2", "shape": "O1-C2-N3-C4 0°; C2-N3-C4-C5 -3°; C6-C7-O8-H25 -180°; O1-C2-C11-O12 -177°; C2-C11-O13-C14 -178°", "relative_energy_kj_per_mol": 0.2}
{"conformer": "3", "shape": "O1-C2-N3-C4 -1°; C2-N3-C4-C5 6°; C6-C7-O8-H25 180°; O1-C2-C11-O12 179°; C2-C11-O13-C14 178°", "relative_energy_kj_per_mol": 2.9}
{"conformer": "4", "shape": "O1-C2-N3-C4 0°; C2-N3-C4-C5 3°; C6-C7-O8-H25 -180°; O1-C2-C11-O12 177°; C2-C11-O13-C14 180°", "relative_energy_kj_per_mol": 6.2}